**Geometry, computed (isolated molecules, Å, at the energy minimum)**

44
C13H20BN5O5
H 0.633 -0.819 3.835
H 0.501 -3.376 -2.180
H -3.721 0.756 -2.808
O 4.905 1.040 -0.425
H -1.492 -0.318 2.700
N 3.382 -2.418 -3.164
C 4.091 -0.661 -1.756
H -3.578 2.605 0.677
H -1.407 0.282 -1.942
H 5.253 -1.533 -3.336
H -2.804 0.290 0.759
C 0.385 -0.538 -0.143
N 0.826 -1.602 -0.699
H -2.553 -0.928 -1.393
C -0.188 1.309 2.245
N 5.133 0.293 -1.358
N 1.249 -3.250 -2.839
H -3.500 2.567 4.025
H -0.116 1.605 3.293
C -0.851 -0.555 0.690
H 1.483 -0.892 2.294
H -3.147 2.055 -1.769
C 0.518 -1.051 2.777
C -3.433 1.004 -1.789
B -2.604 2.383 2.318
H 1.491 -4.001 -3.459
C -1.907 0.406 0.130
H 0.266 -2.107 2.682
H 0.794 1.472 1.794
C -0.554 -0.169 2.154
H -4.311 0.873 -1.154
O -3.750 2.622 1.624
N 2.967 -0.638 -1.049
H -1.254 -1.570 0.661
O 6.172 0.267 -2.009
C -2.284 0.128 -1.312
O -1.460 1.753 0.200
H -0.797 3.190 1.438
H 0.915 0.408 -0.263
C 4.318 -1.534 -2.800
O -2.628 2.367 3.676
C 2.244 -2.406 -2.479
C 2.038 -1.496 -1.400
C -1.222 2.188 1.554
SMILES: CC[C@@H]1O[C@@H](B(O)O)C[C@H](C)[C@@H]1/C=N/c1nc([N+](=O)[O-])cnc1N